Isomers (computed, isolated molecules, 298.15 K)

**C13H9ClF2 (±0.03 eV)**

isomer                        relative enthalpy (eV)
FC(F)c1cccc(-c2ccc(Cl)cc2)c1  0.000
FC(F)c1ccc(-c2ccc(Cl)cc2)cc1  0.002

**C7H13NOS (±0.009 eV)**

isomer            relative enthalpy (eV)
CSCC(=O)/C=C\CCN  0.061
CSCC(=O)/C=C/CCN  0.000

**C4H5N (±0.011 eV)**

isomer          relative enthalpy (eV)
C#C[C@@H]1CN1   1.899
C=C[C@@H]1C=N1  1.556
N#CC1CC1        0.000
C#CN1CC1        2.278

**C7H4BrF3S (±0.02 eV)**

isomer                   relative enthalpy (eV)
FC(F)(F)c1ccc(Br)c(S)c1  0.000
FC(F)(F)c1cccc(S)c1Br    0.144

**C11H19NS (±0.02 eV)**

isomer                                     relative enthalpy (eV)
C1CS[C@@H]2C[C@@H]3CNC[C@@H]3C[C@H]2C1     0.183
C1CC[C@@]23CNCS[C@@H]2CC[C@H]3C1           0.172
C1C[C@@H]2[C@H](CC[C@@H]3SCC[C@@H]23)CN1   0.000
C1CC[C@@H]2[C@@H](C1)C[C@@H]1SCNC[C@@H]21  0.230
C1C[C@@H]2CC[C@@H]3CCS[C@]23CCN1           0.302
C1C[C@@H]2CC[C@@H]3CC[C@@H]3[C@H]2NCS1     1.288
C1C[C@@H]2CC[C@@H]3NCSC[C@H]3[C@@H]2C1     0.130
C1CN[C@@H]2SCCC[C@@]23CC[C@H]3C1           1.062
C1CC[C@@H]2[C@@H]3NCC[C@@H]3C[C@H]2SC1     0.487
C(=N\C1CCCCC1)/[C@@H]1CCSC1                0.474
C1CC[C@@H]2[C@@H](C1)CS[C@@H]1CCN[C@@H]21  0.099
C1CS[C@@]23CCN[C@@H]2CCC[C@@H]3C1          0.090

**C8H12N3OP (±0.02 eV)**

isomer                         relative enthalpy (eV)
CC(=O)Nc1ncc(P(C)C)cn1         0.496
Cc1nnncc1[P@@](C)[C@@H](C)C=O  3.215
Cc1cnncc1/C=N/OP(C)C           3.303
CC(=O)NC[P@@](C)c1ccncn1       0.859
C#Cc1nc([P@@](C)CCCO)n[nH]1    3.220
CP(C)NC(=O)Nc1ccncc1           0.000